# Electron affinities of radicals (calculated, isolated molecules, 298.15 K, ±3 kJ/mol)

radical	anion	electron affinity (kJ/mol)
O=C(Nc1nc([N]S(=O)(=O)c2csnn2)n[nH]1)c1cnn[nH]1	O=C(Nc1nc([N-]S(=O)(=O)c2csnn2)n[nH]1)c1cnn[nH]1	366
O=C(NC1=NC(NS(=O)(=O)c2csnn2)=N[N]1)c1cnn[nH]1	O=C(Nc1nc(NS(=O)(=O)c2csnn2)n[n-]1)c1cnn[nH]1	400
O=C([N]c1nc(NS(=O)(=O)c2csnn2)n[nH]1)c1cnn[nH]1	O=C([N-]c1nc(NS(=O)(=O)c2csnn2)n[nH]1)c1cnn[nH]1	416
O=C(Nc1nc(NS(=O)(=O)c2csnn2)n[nH]1)C1=CN=N[N]1	O=C(Nc1nc(NS(=O)(=O)c2csnn2)n[nH]1)c1cnn[n-]1	468